Relaxed molecules: calculated positions (Å); atoms in the order of the SMILES, hydrogens last

Positions:
C1 1.338 -1.065 -1.222
S2 -0.176 -1.550 -1.975
O3 -0.308 -2.958 -1.874
O4 -0.292 -0.883 -3.229
O5 -1.254 -0.959 -0.979
C6 -1.606 0.435 -1.102
C7 -1.763 0.993 0.301
C8 -0.484 0.947 1.074
C9 -0.052 -0.031 1.926
C10 1.266 0.196 2.413
C11 1.815 1.342 1.916
S12 0.728 2.153 0.868
H13 1.389 -1.503 -0.230
H14 1.385 0.020 -1.168
H15 2.134 -1.445 -1.857
H16 -0.836 0.967 -1.658
H17 -2.538 0.490 -1.661
H18 -2.132 2.017 0.219
H19 -2.520 0.416 0.831
H20 -0.656 -0.889 2.181
H21 1.779 -0.458 3.102
H22 2.783 1.765 2.126

Bonds of each atom but hydrogen, with their lengths:
C1: S2 1.759, H13 1.086, H14 1.087, H15 1.087
S2: C1 1.759, O3 1.418, O4 1.425, O5 1.582
O3: S2 1.418
O4: S2 1.425
O5: S2 1.582, C6 1.443
C6: O5 1.443, C7 1.518, H16 1.089, H17 1.088
C7: C6 1.518, C8 1.495, H18 1.092, H19 1.089
C8: C7 1.495, C9 1.367, S12 1.722
C9: C8 1.367, C10 1.423, H20 1.080
C10: C9 1.423, C11 1.364, H21 1.080
C11: C10 1.364, S12 1.714, H22 1.077
S12: C8 1.722, C11 1.714

Double bonds: S2=O3, S2=O4
Aromatic bonds: C8:C9, C8:S12, C9:C10, C10:C11, C11:S12

SMILES: CS(=O)(=O)OCCc1cccs1

Positions:
C1 -1.911 0.460 1.605
O2 -1.049 0.403 0.488
C3 -0.790 -0.925 0.091
C4 0.325 -0.883 -0.917
C5 0.172 0.147 -2.054
O6 -0.583 0.299 -2.972
N7 1.281 0.832 -1.628
C8 1.594 -0.062 -0.520
C9 1.556 0.557 0.857
O10 1.786 -0.095 1.846
H11 -2.087 1.509 1.823
H12 -1.452 -0.021 2.473
H13 -2.865 -0.027 1.387
H14 -1.684 -1.373 -0.356
H15 -0.490 -1.527 0.956
H16 0.554 -1.879 -1.290
H17 1.799 1.579 -2.060
H18 2.523 -0.623 -0.630
H19 1.319 1.633 0.903

Bonds of each atom but hydrogen, with their lengths:
C1: O2 1.412, H11 1.086, H12 1.093, H13 1.093
O2: C1 1.412, C3 1.410
C3: O2 1.410, C4 1.504, H14 1.095, H15 1.096
C4: C3 1.504, C5 1.542, C8 1.563, H16 1.088
C5: C4 1.542, O6 1.198, N7 1.371
O6: C5 1.198
N7: C5 1.371, C8 1.458, H17 1.006
C8: C4 1.563, N7 1.458, C9 1.510, H18 1.091
C9: C8 1.510, O10 1.207, H19 1.103
O10: C9 1.207

Double bonds: C5=O6, C9=O10

SMILES: COC[C@H]1C(=O)N[C@H]1C=O